**Calculated acidities (gas phase, 298.15 K, from a machine-learned potential, ±2 kJ/mol)**

**O=S(=O)(CC1CC1)NCF**

ion formed: atom | deprotonation enthalpy (kJ/mol)
O=S(=O)(CC1CC1)[N-]CF: N | 1416
O=S(=O)([CH-]C1CC1)NCF: C | 1526

**O=C(O)c1cccc(C(=O)NCS)c1**

O=C([O-])c1cccc(C(=O)NCS)c1: O | 1389
O=C(O)c1cccc(C(=O)NC[S-])c1: S | 1422
O=C(O)c1cccc(C(=O)[N-]CS)c1: N | 1424